Conformers, computed (isolated molecules, atoms numbered as in the SMILES, hydrogens last, machine-learned potential, ±0.004 eV)

**CS(=O)(=O)c1ccsc1/C=C/c1ccnnc1**

conformer  shape                                                       relative energy (eV)
1          C1-S2-C5-C6 98°; S8-C9-C10-C11 -13°; C10-C11-C12-C13 -6°    0.000
2          C1-S2-C5-C6 99°; S8-C9-C10-C11 -17°; C10-C11-C12-C13 -14°   0.003
3          C1-S2-C5-C6 97°; S8-C9-C10-C11 -13°; C10-C11-C12-C13 174°   0.021
4          C1-S2-C5-C6 95°; S8-C9-C10-C11 -10°; C10-C11-C12-C13 -179°  0.022

**CS(=O)(=O)c1cn(C=O)nc1Br**

conformer  shape                                relative energy (eV)
1          C1-S2-C5-C6 113°; C6-N7-C8-O9 -1°    0.000
2          C1-S2-C5-C6 0°; C6-N7-C8-O9 0°       0.170
3          C1-S2-C5-C6 -116°; C6-N7-C8-O9 180°  0.175

17
CS(=O)(=O)c1cn(C=O)nc1Br conformer 1, 0.000 eV
C -1.74 1.85 -1.03
S -1.20 0.24 -1.49
O -2.24 -0.70 -1.21
O -0.62 0.32 -2.80
C 0.08 -0.11 -0.35
C 0.01 -1.08 0.61
N 1.22 -1.07 1.24
C 1.64 -1.89 2.30
O 0.94 -2.73 2.79
N 2.07 -0.13 0.75
C 1.38 0.45 -0.21
Br 2.12 1.83 -1.21
H -2.53 2.11 -1.73
H -2.12 1.81 -0.01
H -0.91 2.54 -1.12
H -0.77 -1.77 0.88
H 2.67 -1.65 2.60

17
CS(=O)(=O)c1cn(C=O)nc1Br conformer 2, 0.170 eV
C -0.28 2.33 -1.06
S 1.16 1.33 -0.95
O 2.11 1.98 -0.10
O 1.54 0.93 -2.27
C 0.58 -0.10 -0.11
C -0.68 -0.36 0.36
N -0.61 -1.59 0.94
C -1.66 -2.30 1.56
O -2.77 -1.86 1.64
N 0.63 -2.14 0.88
C 1.35 -1.24 0.25
Br 3.15 -1.52 -0.09
H -0.62 2.59 -0.07
H -1.04 1.82 -1.65
H 0.05 3.23 -1.58
H -1.60 0.19 0.34
H -1.31 -3.27 1.93

17
CS(=O)(=O)c1cn(C=O)nc1Br conformer 3, 0.175 eV
C -2.01 -0.21 1.86
S -1.35 -1.23 0.58
O -0.92 -2.46 1.17
O -2.25 -1.23 -0.53
C 0.07 -0.35 0.05
C 0.21 0.17 -1.21
N 1.46 0.71 -1.25
C 2.03 1.36 -2.37
O 3.12 1.83 -2.39
N 2.14 0.57 -0.09
C 1.31 -0.08 0.69
Br 1.78 -0.52 2.43
H -2.89 -0.74 2.23
H -1.27 -0.11 2.64
H -2.29 0.75 1.44
H -0.47 0.19 -2.04
H 1.32 1.36 -3.21

**CS(=O)(=O)c1cnc(C(=O)[C@@H]2CCCCN2)nn1**

conformer  shape                                                                                                             relative energy (eV)
1          C1-S2-C5-C6 -138°; N7-C8-C9-O10 29°; C8-C9-C11-C12 167°; C9 on C11 equatorial; hydrogen bond N16-H···N17 2.27 Å   0.000
2          C1-S2-C5-C6 144°; N7-C8-C9-O10 31°; C8-C9-C11-C12 171°; C9 on C11 axial                                           0.002
3          C1-S2-C5-C6 140°; N7-C8-C9-O10 18°; C8-C9-C11-C12 178°; C9 on C11 equatorial; hydrogen bond N16-H···N17 2.28 Å    0.002
4          C1-S2-C5-C6 -147°; N7-C8-C9-O10 134°; C8-C9-C11-C12 -53°; C9 on C11 equatorial                                    0.010
5          C1-S2-C5-C6 -143°; N7-C8-C9-O10 -147°; C8-C9-C11-C12 168°; C9 on C11 equatorial; hydrogen bond N16-H···N7 2.29 Å  0.047

**CS(=O)(=O)c1cnc(C(=O)C[C@@]2(N)[C@@H](B(O)O)CCC[C@@H]2N)[nH]1**

conformer  shape                                                                                                                                                                                                                 relative energy (eV)
1          C1-S2-C5-C6 87°; N7-C8-C9-O10 -177°; C8-C9-C11-C12 118°; C9-C11-C12-N13 63°; C11-C12-N13-H30 54°; C11 on C12 axial; N13 on C12 equatorial; B15 on C14 equatorial; N22 on C21 axial; hydrogen bond N13-H···O10 2.30 Å  0.000
2          C1-S2-C5-C6 -87°; N7-C8-C9-O10 173°; C8-C9-C11-C12 -85°; C9-C11-C12-N13 -47°; C11-C12-N13-H30 -51°; C11 on C12 equatorial; N13 on C12 axial; B15 on C14 axial; N22 on C21 equatorial                                  0.156
3          C1-S2-C5-C6 86°; N7-C8-C9-O10 -178°; C8-C9-C11-C12 93°; C9-C11-C12-N13 -71°; C11-C12-N13-H30 -24°; C11 on C12 equatorial; N13 on C12 axial; B15 on C14 axial; N22 on C21 equatorial                                   0.161
4          C1-S2-C5-C6 82°; N7-C8-C9-O10 -24°; C8-C9-C11-C12 80°; C9-C11-C12-N13 -85°; C11-C12-N13-H30 170°; C11 on C12 equatorial; N13 on C12 axial; B15 on C14 axial; N22 on C21 equatorial; hydrogen bond N23-H···N13 1.79 Å  0.185
5          C1-S2-C5-C6 80°; N7-C8-C9-O10 -18°; C8-C9-C11-C12 -99°; C9-C11-C12-N13 -60°; C11-C12-N13-H30 45°; C11 on C12 axial; N13 on C12 equatorial; B15 on C14 equatorial; N22 on C21 axial; hydrogen bond N13-H···O10 2.23 Å  0.457

**CS(=O)(=O)c1cnc(C(=O)C[C@]2(N)[C@@H](B(O)O)CCC[C@@H]2N)[nH]1**

conformer  shape                                                                                                                                                                                                                                                     relative energy (eV)
1          C1-S2-C5-C6 84°; N7-C8-C9-O10 175°; C8-C9-C11-C12 -118°; C9-C11-C12-N13 -61°; C11-C12-N13-H30 145°; C11 on C12 axial; N13 on C12 equatorial; B15 on C14 axial; N22 on C21 equatorial; hydrogen bond N13-H···O10 2.10 Å; hydrogen bond O17-H···N13 1.97 Å  0.000
2          C1-S2-C5-C6 85°; N7-C8-C9-O10 178°; C8-C9-C11-C12 117°; C9-C11-C12-N13 69°; C11-C12-N13-H30 -52°; hydrogen bond N13-H···O10 2.26 Å                                                                                                                        0.388
3          C1-S2-C5-C6 83°; N7-C8-C9-O10 -178°; C8-C9-C11-C12 -170°; C9-C11-C12-N13 48°; C11-C12-N13-H30 -67°; C11 on C12 equatorial; N13 on C12 axial; B15 on C14 equatorial; N22 on C21 axial                                                                      0.398
4          C1-S2-C5-C6 86°; N7-C8-C9-O10 174°; C8-C9-C11-C12 -96°; C9-C11-C12-N13 -179°; C11-C12-N13-H30 58°; C11 on C12 axial; N13 on C12 equatorial; B15 on C14 axial; N22 on C21 equatorial                                                                       0.486

**CS(=O)(=O)c1cnc(/C=C(/NO)c2ccccn2)nn1**

conformer  shape                                                                                                 relative energy (eV)
1          C1-S2-C5-C6 -136°; N7-C8-C9-C10 -16°; C9-C10-N11-O12 -23°; C10-N11-O12-H27 123°; C9-C10-C13-C14 -46°  0.000
2          C1-S2-C5-C6 133°; N7-C8-C9-C10 164°; C9-C10-N11-O12 -23°; C10-N11-O12-H27 122°; C9-C10-C13-C14 -45°   0.000
3          C1-S2-C5-C6 -132°; N7-C8-C9-C10 -168°; C9-C10-N11-O12 23°; C10-N11-O12-H27 -122°; C9-C10-C13-C14 45°  0.001
4          C1-S2-C5-C6 141°; N7-C8-C9-C10 -14°; C9-C10-N11-O12 -23°; C10-N11-O12-H27 122°; C9-C10-C13-C14 -46°   0.016
5          C1-S2-C5-C6 -135°; N7-C8-C9-C10 169°; C9-C10-N11-O12 -23°; C10-N11-O12-H27 123°; C9-C10-C13-C14 -46°  0.029